Conformers, computed (gas phase, atoms numbered as in the SMILES, hydrogens last, ±0.1 kcal/mol)

CP(C)[C@@H]1[C@@H](CCO)C[C@H]2CCCC[C@]21NCc1ncn[nH]1

conformer: shape | ΔE (kcal/mol)
1: C1-P2-C4-C5 -49°; C4-C5-C6-C7 -67°; C5-C6-C7-O8 74°; C6-C7-O8-H35 171°; C14-C15-N16-C17 -99°; C9 on C10 axial; N16 on C15 axial; C4 on C15 equatorial | 0.00
2: C1-P2-C4-C5 -70°; C4-C5-C6-C7 -165°; C5-C6-C7-O8 68°; C6-C7-O8-H35 -74°; C14-C15-N16-C17 -59° | 1.24
3: C1-P2-C4-C5 -157°; C4-C5-C6-C7 59°; C5-C6-C7-O8 -178°; C6-C7-O8-H35 -61°; C14-C15-N16-C17 -48°; C9 on C10 axial; N16 on C15 axial; C4 on C15 equatorial | 2.71
4: C1-P2-C4-C5 20°; C4-C5-C6-C7 51°; C5-C6-C7-O8 175°; C6-C7-O8-H35 -60°; C14-C15-N16-C17 -55° | 3.61
5: C1-P2-C4-C5 17°; C4-C5-C6-C7 180°; C5-C6-C7-O8 64°; C6-C7-O8-H35 -177°; C14-C15-N16-C17 -55° | 4.45

CP(C)[C@@H]1[C@@H]2CNCOC[C@@H]2S[C@H]1CN(N)C1CCCCC1

1: C1-P2-C4-C5 -89°; S12-C13-C14-N15 -60°; C13-C14-N15-N16 153°; C14-N15-N16-H42 93°; C14-N15-C17-C18 -71°; N15 on C17 equatorial | 0.00
2: C1-P2-C4-C5 -150°; S12-C13-C14-N15 84°; C13-C14-N15-N16 -63°; C14-N15-N16-H42 -33°; C14-N15-C17-C18 -168°; N15 on C17 equatorial | 0.34
3: C1-P2-C4-C5 -91°; S12-C13-C14-N15 -67°; C13-C14-N15-N16 93°; C14-N15-N16-H42 -148°; C14-N15-C17-C18 -59°; N15 on C17 equatorial | 0.43
4: C1-P2-C4-C5 -141°; S12-C13-C14-N15 -79°; C13-C14-N15-N16 -167°; C14-N15-N16-H42 78°; C14-N15-C17-C18 -172° | 0.92
5: C1-P2-C4-C5 82°; S12-C13-C14-N15 -174°; C13-C14-N15-N16 -121°; C14-N15-N16-H42 142°; C14-N15-C17-C18 -176°; N15 on C17 equatorial | 1.14

CP(C)[C@@H]1[C@@H]2CNCOC[C@H]2S[C@@H]1CN(N)C1CCCCC1

1: C1-P2-C4-C5 35°; S12-C13-C14-N15 57°; C13-C14-N15-N16 71°; C14-N15-N16-H42 -85°; C14-N15-C17-C18 167°; N15 on C17 equatorial | 0.00
2: C1-P2-C4-C5 -68°; S12-C13-C14-N15 162°; C13-C14-N15-N16 137°; C14-N15-N16-H42 -175°; C14-N15-C17-C18 59°; N15 on C17 equatorial | 0.37
3: C1-P2-C4-C5 34°; S12-C13-C14-N15 55°; C13-C14-N15-N16 63°; C14-N15-N16-H42 -82°; C14-N15-C17-C18 49°; N15 on C17 equatorial | 0.88
4: C1-P2-C4-C5 26°; S12-C13-C14-N15 -177°; C13-C14-N15-N16 -64°; C14-N15-N16-H42 160°; C14-N15-C17-C18 -61° | 5.44
5: C1-P2-C4-C5 -168°; S12-C13-C14-N15 73°; C13-C14-N15-N16 -78°; C14-N15-N16-H42 -30°; C14-N15-C17-C18 -173° | 6.05

CP(C)[C@@H]1[C@@H](Sc2cc[nH]c2)[C@H](Cl)CC[C@H]1N

1: C1-P2-C4-C5 -148°; C4-C5-S6-C7 -151°; C5-S6-C7-C8 75°; C15-C16-N17-H36 -61°; P2 on C4 axial; S6 on C5 axial; Cl13 on C12 axial; N17 on C16 axial | 0.00
2: C1-P2-C4-C5 -78°; C4-C5-S6-C7 -119°; C5-S6-C7-C8 -52°; C15-C16-N17-H36 -56°; P2 on C4 equatorial; S6 on C5 equatorial; Cl13 on C12 equatorial; N17 on C16 equatorial | 2.24
3: C1-P2-C4-C5 28°; C4-C5-S6-C7 -120°; C5-S6-C7-C8 129°; C15-C16-N17-H36 178°; P2 on C4 equatorial; S6 on C5 equatorial; Cl13 on C12 equatorial; N17 on C16 equatorial | 2.62
4: C1-P2-C4-C5 -157°; C4-C5-S6-C7 -68°; C5-S6-C7-C8 -71°; C15-C16-N17-H36 -176° | 3.09

CP(C)[C@@H]1[C@H](Sc2cc[nH]c2)[C@@H](Cl)CC[C@@H]1N

1: C1-P2-C4-C5 -61°; C4-C5-S6-C7 96°; C5-S6-C7-C8 72°; C15-C16-N17-H36 -76°; P2 on C4 equatorial; S6 on C5 axial; Cl13 on C12 axial; N17 on C16 axial | 0.00
2: C1-P2-C4-C5 -149°; C4-C5-S6-C7 151°; C5-S6-C7-C8 14°; C15-C16-N17-H36 -57°; P2 on C4 equatorial; S6 on C5 axial; Cl13 on C12 axial; N17 on C16 axial | 0.16
3: C1-P2-C4-C5 -161°; C4-C5-S6-C7 165°; C5-S6-C7-C8 -73°; C15-C16-N17-H36 58°; P2 on C4 equatorial; S6 on C5 axial; Cl13 on C12 axial; N17 on C16 axial | 1.36
4: C1-P2-C4-C5 -162°; C4-C5-S6-C7 111°; C5-S6-C7-C8 61°; C15-C16-N17-H36 -174° | 4.22
5: C1-P2-C4-C5 -166°; C4-C5-S6-C7 -77°; C5-S6-C7-C8 -81°; C15-C16-N17-H36 -169° | 5.23

CP(C)[C@@H]1[C@@H](C=O)[C@H](F)CC[C@@H]1NC(=O)c1ncccn1

1: C1-P2-C4-C5 -139°; C4-C5-C6-O7 133°; C11-C12-N13-C14 161°; C12-N13-C14-O15 -1°; N13-C14-C16-N17 176°; P2 on C4 axial; C6 on C5 axial; F9 on C8 axial; N13 on C12 equatorial | 0.00
2: C1-P2-C4-C5 175°; C4-C5-C6-O7 67°; C11-C12-N13-C14 93°; C12-N13-C14-O15 -1°; N13-C14-C16-N17 -178°; P2 on C4 equatorial; C6 on C5 equatorial; F9 on C8 equatorial; N13 on C12 axial | 0.71
3: C1-P2-C4-C5 61°; C4-C5-C6-O7 78°; C11-C12-N13-C14 89°; C12-N13-C14-O15 2°; N13-C14-C16-N17 -2°; P2 on C4 equatorial; C6 on C5 equatorial; F9 on C8 equatorial; N13 on C12 axial | 2.47
4: C1-P2-C4-C5 -156°; C4-C5-C6-O7 132°; C11-C12-N13-C14 161°; C12-N13-C14-O15 -1°; N13-C14-C16-N17 175°; P2 on C4 axial; C6 on C5 axial; F9 on C8 axial; N13 on C12 equatorial | 2.75